## Calculated conformers (gas phase, atoms numbered as in the SMILES, hydrogens last, ±0.1 kcal/mol)

### CC(=O)OC/N=C/CC(C)(C)C

conformer: shape, relative energy (kcal/mol)
1: C1-C2-O4-C5 -176°; C2-O4-C5-N6 77°; O4-C5-N6-C7 -121°; N6-C7-C8-C9 -107°; C7-C8-C9-C10 -176°, 0.00
2: C1-C2-O4-C5 176°; C2-O4-C5-N6 -77°; O4-C5-N6-C7 121°; N6-C7-C8-C9 111°; C7-C8-C9-C10 -180°, 0.02
3: C1-C2-O4-C5 176°; C2-O4-C5-N6 -79°; O4-C5-N6-C7 123°; N6-C7-C8-C9 -114°; C7-C8-C9-C10 -60°, 1.02

### C[C@H](Cc1ccccc1)OS(C)(=O)=O

1: C1-C2-C3-C4 178°; C2-C3-C4-C5 -80°; C1-C2-O10-S11 -98°; C2-O10-S11-C12 -86°, 0.00
2: C1-C2-C3-C4 -57°; C2-C3-C4-C5 92°; C1-C2-O10-S11 -153°; C2-O10-S11-C12 164°, 1.82
3: C1-C2-C3-C4 -53°; C2-C3-C4-C5 -83°; C1-C2-O10-S11 -159°; C2-O10-S11-C12 149°, 1.83
4: C1-C2-C3-C4 69°; C2-C3-C4-C5 78°; C1-C2-O10-S11 -135°; C2-O10-S11-C12 -174°, 1.88

### CCO[C@](OC)(C(N)=O)N(C)c1cncc2ncsc12

1: C1-C2-O3-C4 -172°; C2-O3-C4-O5 -52°; O3-C4-O5-C6 -65°; O3-C4-C7-N8 -11°; C4-C7-N8-H29 0°, 0.00
2: C1-C2-O3-C4 159°; C2-O3-C4-O5 -59°; O3-C4-O5-C6 -67°; O3-C4-C7-N8 3°; C4-C7-N8-H29 -177°, 0.27
3: C1-C2-O3-C4 -171°; C2-O3-C4-O5 67°; O3-C4-O5-C6 58°; O3-C4-C7-N8 117°; C4-C7-N8-H29 5°, 0.30
4: C1-C2-O3-C4 -177°; C2-O3-C4-O5 65°; O3-C4-O5-C6 58°; O3-C4-C7-N8 121°; C4-C7-N8-H29 178°, 0.59
5: C1-C2-O3-C4 -169°; C2-O3-C4-O5 -55°; O3-C4-O5-C6 -66°; O3-C4-C7-N8 -7°; C4-C7-N8-H29 4°, 1.29